**Conformers, calculated (gas phase, atoms numbered as in the SMILES, hydrogens last, machine-learned potential, ±0.1 kcal/mol)**

**CC(C)(C)C/C(O)=C/F**

| conformer | shape | relative energy (kcal/mol) |
| --- | --- | --- |
| 1 | C1-C2-C5-C6 179°; C2-C5-C6-O7 76°; C5-C6-O7-H21 179° | 0.00 |
| 2 | C1-C2-C5-C6 63°; C2-C5-C6-O7 180°; C5-C6-O7-H21 -180° | 3.12 |
| 3 | C1-C2-C5-C6 -59°; C2-C5-C6-O7 76°; C5-C6-O7-H21 1° | 3.73 |
| 4 | C1-C2-C5-C6 -63°; C2-C5-C6-O7 -180°; C5-C6-O7-H21 -1° | 7.45 |

**CC(C)(C)C/C(O)=C\F**

| conformer | shape | relative energy (kcal/mol) |
| --- | --- | --- |
| 1 | C1-C2-C5-C6 63°; C2-C5-C6-O7 85°; C5-C6-O7-H21 -179° | 0.00 |
| 2 | C1-C2-C5-C6 -180°; C2-C5-C6-O7 -180°; C5-C6-O7-H21 -179° | 5.03 |
| 3 | C1-C2-C5-C6 180°; C2-C5-C6-O7 -180°; C5-C6-O7-H21 3° | 5.60 |

**CC(C)(C)C/C(O)=C/OC(F)(F)F**

| conformer | shape | relative energy (kcal/mol) |
| --- | --- | --- |
| 1 | C1-C2-C5-C6 49°; C2-C5-C6-O7 68°; C5-C6-O7-H25 179°; C6-C8-O9-C10 -123°; C8-O9-C10-F11 62° | 0.00 |
| 2 | C1-C2-C5-C6 59°; C2-C5-C6-O7 76°; C5-C6-O7-H25 180°; C6-C8-O9-C10 129°; C8-O9-C10-F11 58° | 0.08 |
| 3 | C1-C2-C5-C6 -63°; C2-C5-C6-O7 180°; C5-C6-O7-H25 180°; C6-C8-O9-C10 180°; C8-O9-C10-F11 -60° | 3.75 |
| 4 | C1-C2-C5-C6 -179°; C2-C5-C6-O7 75°; C5-C6-O7-H25 -1°; C6-C8-O9-C10 -146°; C8-O9-C10-F11 180° | 3.93 |
| 5 | C1-C2-C5-C6 -177°; C2-C5-C6-O7 78°; C5-C6-O7-H25 1°; C6-C8-O9-C10 140°; C8-O9-C10-F11 179° | 3.95 |

**CC(C)(C)C/C(O)=C\OC(F)(F)F**

| conformer | shape | relative energy (kcal/mol) |
| --- | --- | --- |
| 1 | C1-C2-C5-C6 -62°; C2-C5-C6-O7 -82°; C5-C6-O7-H25 180°; C6-C8-O9-C10 114°; C8-O9-C10-F11 177° | 0.00 |
| 2 | C1-C2-C5-C6 -178°; C2-C5-C6-O7 83°; C5-C6-O7-H25 179°; C6-C8-O9-C10 144°; C8-O9-C10-F11 62° | 0.31 |
| 3 | C1-C2-C5-C6 -178°; C2-C5-C6-O7 81°; C5-C6-O7-H25 1°; C6-C8-O9-C10 -120°; C8-O9-C10-F11 -57° | 0.40 |
| 4 | C1-C2-C5-C6 -62°; C2-C5-C6-O7 -179°; C5-C6-O7-H25 -15°; C6-C8-O9-C10 144°; C8-O9-C10-F11 -60° | 7.03 |

**CC(C)(C)C/C(O)=C/Oc1ccccc1**

| conformer | shape | relative energy (kcal/mol) |
| --- | --- | --- |
| 1 | C1-C2-C5-C6 -56°; C2-C5-C6-O7 -73°; C5-C6-O7-H27 -178°; C6-C8-O9-C10 131°; C8-O9-C10-C11 -16° | 0.00 |
| 2 | C1-C2-C5-C6 -58°; C2-C5-C6-O7 -74°; C5-C6-O7-H27 -178°; C6-C8-O9-C10 129°; C8-O9-C10-C11 166° | 0.02 |
| 3 | C1-C2-C5-C6 177°; C2-C5-C6-O7 -78°; C5-C6-O7-H27 -178°; C6-C8-O9-C10 133°; C8-O9-C10-C11 -17° | 0.09 |
| 4 | C1-C2-C5-C6 179°; C2-C5-C6-O7 -78°; C5-C6-O7-H27 180°; C6-C8-O9-C10 -135°; C8-O9-C10-C11 -161° | 0.22 |
| 5 | C1-C2-C5-C6 52°; C2-C5-C6-O7 70°; C5-C6-O7-H27 -180°; C6-C8-O9-C10 132°; C8-O9-C10-C11 -19° | 0.23 |

**CC(C)(C)C/C(O)=C\Oc1ccccc1**

| conformer | shape | relative energy (kcal/mol) |
| --- | --- | --- |
| 1 | C1-C2-C5-C6 64°; C2-C5-C6-O7 86°; C5-C6-O7-H27 179°; C6-C8-O9-C10 134°; C8-O9-C10-C11 -15° | 0.00 |
| 2 | C1-C2-C5-C6 -60°; C2-C5-C6-O7 84°; C5-C6-O7-H27 -177°; C6-C8-O9-C10 -124°; C8-O9-C10-C11 -165° | 0.25 |
| 3 | C1-C2-C5-C6 176°; C2-C5-C6-O7 -85°; C5-C6-O7-H27 178°; C6-C8-O9-C10 130°; C8-O9-C10-C11 164° | 0.27 |
| 4 | C1-C2-C5-C6 65°; C2-C5-C6-O7 85°; C5-C6-O7-H27 -12°; C6-C8-O9-C10 132°; C8-O9-C10-C11 -11° | 0.35 |
| 5 | C1-C2-C5-C6 -59°; C2-C5-C6-O7 82°; C5-C6-O7-H27 -4°; C6-C8-O9-C10 -127°; C8-O9-C10-C11 -166° | 0.65 |